Electron affinities of radicals (calculated, gas phase, 298.15 K, ±3 kJ/mol)

radical	anion	electron affinity (kJ/mol)
Cc1cc([N]O)cc(SC2CCCSC2)c1S	Cc1cc([N-]O)cc(SC2CCCSC2)c1S	167
Cc1cc(N[O])cc(SC2CCCSC2)c1S	Cc1cc(N[O-])cc(SC2CCCSC2)c1S	139
Cc1cc(NO)cc(SC2CCCSC2)c1[S]	Cc1cc(NO)cc(SC2CCCSC2)c1[S-]	255